Tautomeric equilibria (calculated, isolated molecules, 298.15 K, ±0.6 kcal/mol)

tautomer A             tautomer B             ΔH (A to B) (kcal/mol)  ΔG (A to B) (kcal/mol)
CCCOc1cccc(NC(C)=O)c1  CCCOc1cccc(N=C(C)O)c1  11.1                    11.7
CCCOc1cccc(NC(C)=O)c1  C=C(O)Nc1cccc(OCCC)c1  24.6                    25.3
CCOc1cccc(C(N)=O)c1    CCOc1cccc(C(=N)O)c1    11.7                    11.9
CCOc1cccc(O)c1         CCOC1=CC=CC(=O)C1      14.2                    13.6
CCOc1cccc(S)c1         CCOC1=CC=CC(=S)C1      20.8                    21.0
CCc1cccc(OCC(=O)O)c1   CCc1cccc(OC=C(O)O)c1   22.7                    22.2
CCc1cccc(OCC(=O)OC)c1  CCc1cccc(OC=C(O)OC)c1  25.1                    24.6
CCc1cccc(OCC(C)=O)c1   CCc1cccc(OC=C(C)O)c1   7.6                     7.8
CCc1cccc(OCC(C)=O)c1   C=C(O)COc1cccc(CC)c1   11.7                    12.0